# Geometry of ON[C@@]12CCC[C@@H]1N[C@@](Cl)([C@H](O)Oc1nnc[nH]1)CC2, C11H18ClN5O3, computed (gas phase, Å, at the energy minimum)

Rotational constants (GHz): 0.707, 0.171, 0.156

38
C11H18ClN5O3
N 1.64 4.07 4.06
H 0.28 -0.26 -3.30
H -0.67 -2.68 -3.45
H -0.89 2.24 4.59
O 2.12 -1.78 -2.88
H 2.50 -2.63 -3.09
C -0.09 0.77 -0.03
H 1.52 0.73 -1.40
N -0.07 2.69 4.25
H -1.23 -0.13 -2.41
H -2.32 -2.59 0.39
O 1.98 1.48 0.87
H 0.43 2.79 0.56
C -2.14 -2.58 -1.80
H 2.41 2.21 1.36
H 0.00 -2.54 0.25
C -1.97 -1.94 -0.41
H -0.29 -3.71 -2.07
H 0.22 1.81 -1.88
H 1.97 -1.34 -0.99
H -2.66 -3.54 -1.75
C 0.44 0.83 -1.46
C 0.53 2.51 3.05
O 0.07 1.61 2.19
C -0.45 -1.68 -0.25
C -0.72 -2.75 -2.36
Cl -1.86 1.50 -0.11
N 1.51 -2.01 -1.60
H -0.26 -0.54 1.49
N 1.55 3.31 2.90
C 0.64 1.76 0.87
C 0.67 3.69 4.84
C 0.10 -1.66 -1.68
H -2.73 -1.93 -2.44
H -2.52 -1.01 -0.34
H 0.46 4.09 5.82
N -0.03 -0.51 0.51
C -0.16 -0.28 -2.31